Computed reaction energies (gas phase, 298.15 K, machine-learned potential, ±0.02 eV)

| reaction | ΔH (eV) |
| --- | --- |
| C1CCOCC1 + ClCl (chlorine) = ClC1CCCCO1 + Cl (hydrogen chloride) | -1.495 |
| C1CCOCC1 + ClCl (chlorine) = ClC1CCCOC1 + Cl (hydrogen chloride) | -1.373 |
| C=CCC#CN(C)C + O (water) = CC(O)CC#CN(C)C | -0.635 |
| C=CCC#CN(C)C + Br (hydrogen bromide) = CN(C)C#CCCCBr | -0.788 |
| C#CC(=O)CCOC + O (water) = C#CC(O)(O)CCOC | -0.296 |
| C#CC(=O)CCOC + [H][H] (hydrogen) = C=CC(=O)CCOC | -1.965 |
| C=CCC(=O)CP(C)C + NO (hydroxylamine) = C=CCC(CP(C)C)=NO + O (water) | -0.486 |
| C=CCC(=O)CP(C)C + Cl (hydrogen chloride) = CC(Cl)CC(=O)CP(C)C | -0.792 |
| N#CC1CCN(C#N)C1 + C (methane) = C#N (hydrogen cyanide) + CC1CCN(C#N)C1 | 0.258 |
| N#CC1CCN(C#N)C1 + O (water) = N#CN1CCC(C(N)=O)C1 | -0.836 |
| C=CCCCC(=O)OO + [H][H] (hydrogen) = CCCCCC(=O)OO | -1.276 |
| C=CCCCC(=O)OO + C (methane) = C=CCCCC + O=COO (performic acid) | 0.505 |
| CC=CN=[N+]=[N-] + C#C (acetylene) = CC=Cn1ccnn1 | -2.763 |
| CC=CN=[N+]=[N-] + C (methane) = C=CN=[N+]=[N-] + CC (ethane) | 0.228 |
| COC=CCCl + Br (hydrogen bromide) = COCC(Br)CCl | -0.572 |
| COC=CCCl + O (water) = COC=CCO + Cl (hydrogen chloride) | 0.250 |